**Conformers, calculated (gas phase, atoms numbered as in the SMILES, hydrogens last, ±0.4 kJ/mol)**

**NC[SiH2]OC(F)(F)F**

| conformer | shape | ΔE (kJ/mol) |
| --- | --- | --- |
| 1 | H9-N1-C2-Si3 78°; N1-C2-Si3-O4 -173°; C2-Si3-O4-C5 50°; Si3-O4-C5-F6 40° | 0.0 |
| 2 | H9-N1-C2-Si3 79°; N1-C2-Si3-O4 -168°; C2-Si3-O4-C5 -58°; Si3-O4-C5-F6 -56° | 0.7 |
| 3 | H9-N1-C2-Si3 76°; N1-C2-Si3-O4 -172°; C2-Si3-O4-C5 -176°; Si3-O4-C5-F6 -58° | 1.7 |
| 4 | H9-N1-C2-Si3 171°; N1-C2-Si3-O4 73°; C2-Si3-O4-C5 -70°; Si3-O4-C5-F6 -171° | 1.8 |
| 5 | H9-N1-C2-Si3 -56°; N1-C2-Si3-O4 -57°; C2-Si3-O4-C5 -53°; Si3-O4-C5-F6 -40° | 3.2 |

**N[SiH2]Cc1ccncc1**

| conformer | shape | ΔE (kJ/mol) |
| --- | --- | --- |
| 1 | H10-N1-Si2-C3 -60°; N1-Si2-C3-C4 57°; Si2-C3-C4-C5 -90° | 0.0 |
| 2 | H10-N1-Si2-C3 -66°; N1-Si2-C3-C4 57°; Si2-C3-C4-C5 85° | 1.3 |
| 3 | H10-N1-Si2-C3 64°; N1-Si2-C3-C4 -60°; Si2-C3-C4-C5 -90° | 1.4 |
| 4 | H10-N1-Si2-C3 66°; N1-Si2-C3-C4 -179°; Si2-C3-C4-C5 -90° | 3.9 |

**Nc1ccc(C[SiH2]C2CC2)cc1**

| conformer | shape | ΔE (kJ/mol) |
| --- | --- | --- |
| 1 | H13-N1-C2-C3 -155°; C4-C5-C6-Si7 -91°; C5-C6-Si7-C8 57°; C6-Si7-C8-C9 -80° | 0.0 |
| 2 | H13-N1-C2-C3 28°; C4-C5-C6-Si7 -81°; C5-C6-Si7-C8 -55°; C6-Si7-C8-C9 147° | 0.0 |
| 3 | H13-N1-C2-C3 -156°; C4-C5-C6-Si7 -86°; C5-C6-Si7-C8 -58°; C6-Si7-C8-C9 -148° | 0.3 |
| 4 | H13-N1-C2-C3 -28°; C4-C5-C6-Si7 -63°; C5-C6-Si7-C8 -58°; C6-Si7-C8-C9 -25° | 2.5 |
| 5 | H13-N1-C2-C3 28°; C4-C5-C6-Si7 -88°; C5-C6-Si7-C8 -179°; C6-Si7-C8-C9 83° | 3.1 |

**Nc1ccc(C[SiH2]CF)cc1**

| conformer | shape | ΔE (kJ/mol) |
| --- | --- | --- |
| 1 | H12-N1-C2-C3 -156°; C4-C5-C6-Si7 -90°; C5-C6-Si7-C8 57°; C6-Si7-C8-F9 55° | 0.0 |
| 2 | H12-N1-C2-C3 -156°; C4-C5-C6-Si7 -80°; C5-C6-Si7-C8 -53°; C6-Si7-C8-F9 -175° | 5.0 |
| 3 | H12-N1-C2-C3 -28°; C4-C5-C6-Si7 -87°; C5-C6-Si7-C8 -180°; C6-Si7-C8-F9 -57° | 5.0 |
| 4 | H12-N1-C2-C3 156°; C4-C5-C6-Si7 -94°; C5-C6-Si7-C8 59°; C6-Si7-C8-F9 -73° | 9.2 |
| 5 | H12-N1-C2-C3 156°; C4-C5-C6-Si7 -91°; C5-C6-Si7-C8 -77°; C6-Si7-C8-F9 61° | 9.2 |

**Nc1ccc(C[SiH2]c2ccc([N+](=O)[O-])cc2)cc1**

| conformer | shape | ΔE (kJ/mol) |
| --- | --- | --- |
| 1 | H19-N1-C2-C3 -155°; C4-C5-C6-Si7 -98°; C5-C6-Si7-C8 53°; C6-Si7-C8-C9 105°; C10-C11-N12-O13 1° | 0.0 |
| 2 | H19-N1-C2-C3 -155°; C4-C5-C6-Si7 -96°; C5-C6-Si7-C8 52°; C6-Si7-C8-C9 102°; C10-C11-N12-O13 -179° | 0.1 |
| 3 | H19-N1-C2-C3 27°; C4-C5-C6-Si7 -77°; C5-C6-Si7-C8 -53°; C6-Si7-C8-C9 -106°; C10-C11-N12-O13 180° | 0.3 |
| 4 | H19-N1-C2-C3 26°; C4-C5-C6-Si7 95°; C5-C6-Si7-C8 -56°; C6-Si7-C8-C9 -100°; C10-C11-N12-O13 -179° | 0.3 |
| 5 | H19-N1-C2-C3 27°; C4-C5-C6-Si7 -98°; C5-C6-Si7-C8 51°; C6-Si7-C8-C9 105°; C10-C11-N12-O13 -179° | 0.3 |

**Nc1ccc(C[SiH2]c2ccco2)cc1**

| conformer | shape | ΔE (kJ/mol) |
| --- | --- | --- |
| 1 | H15-N1-C2-C3 28°; C4-C5-C6-Si7 95°; C5-C6-Si7-C8 59°; C6-Si7-C8-C9 -118° | 0.0 |
| 2 | H15-N1-C2-C3 -156°; C4-C5-C6-Si7 -97°; C5-C6-Si7-C8 57°; C6-Si7-C8-C9 -71° | 3.0 |
| 3 | H15-N1-C2-C3 -28°; C4-C5-C6-Si7 86°; C5-C6-Si7-C8 179°; C6-Si7-C8-C9 117° | 3.3 |
| 4 | H15-N1-C2-C3 -155°; C4-C5-C6-Si7 -88°; C5-C6-Si7-C8 -56°; C6-Si7-C8-C9 -100° | 3.4 |